Conformers of CCOc1cc([C@](C)(Br)N(C)C)ccc1OC, calculated (isolated molecules, atoms numbered as in the SMILES, hydrogens last, from a machine-learned potential, ±0.004 eV):

conformer,shape,relative energy (eV)
1,C1-C2-O3-C4 -179°; C2-O3-C4-C5 -1°; C5-C6-C7-C8 -86°; C6-C7-N10-C11 -169°; C14-C15-O16-C17 1°,0.000
2,C1-C2-O3-C4 177°; C2-O3-C4-C5 105°; C5-C6-C7-C8 79°; C6-C7-N10-C11 59°; C14-C15-O16-C17 1°,0.062
3,C1-C2-O3-C4 -173°; C2-O3-C4-C5 -108°; C5-C6-C7-C8 -83°; C6-C7-N10-C11 58°; C14-C15-O16-C17 -109°,0.118